# Electron affinities of radicals, computed (isolated molecules, 298.15 K, machine-learned potential, ±0.02 eV)

radical: anion | electron affinity (eV)
[C]#Cn1cccc1: [C-]#Cn1cccc1 | 2.989
[CH2]C(=O)Cn1cccc1: [CH2-]C(=O)Cn1cccc1 | 2.167
CC(=O)[CH]n1cccc1: CC(=O)[CH-]n1cccc1 | 1.914